Geometry of C[C@H](C[C@H](O)CN)c1ncno1, C7H13N3O2 (calculated, gas phase, Å, at the energy minimum):

25
C[C@H](C[C@H](O)CN)c1ncno1 C7H13N3O2
H 2.455 1.587 -1.660
H 0.360 -2.769 0.712
O -1.379 0.206 -1.861
H -3.848 2.108 -1.402
H 1.124 2.565 -2.286
H 1.277 0.871 -2.765
H 0.407 -3.065 3.257
C 0.614 -2.038 1.487
N -0.028 -2.292 2.776
C 0.556 1.150 -0.739
H 1.694 -2.062 1.637
H -1.002 -2.533 2.648
H 0.311 -0.142 2.863
C 1.403 1.572 -1.940
C 0.956 -0.238 -0.238
C 0.226 -0.644 1.024
H 2.028 -0.231 -0.030
N -1.772 2.096 -0.798
H 0.681 1.868 0.070
O 0.539 0.296 2.034
C -0.890 1.194 -1.100
H -0.858 -0.635 0.836
N -2.733 0.499 -2.077
H 0.771 -0.977 -1.021
C -2.892 1.615 -1.429

Rotational constants (GHz): 1.441, 0.565, 0.487